**Electron affinities of radicals (computed, isolated molecules, 298.15 K, machine-learned potential, ±2 kJ/mol)**

radical              anion                       electron affinity (kJ/mol)
CCC1O[C]1C(=O)OC     CCC1O[C-]1C(=O)OC           143.5
O=C1N[C](CO)C(=O)N1  O=c1[nH]c(=O)[c-](CO)[nH]1  194.9
[O]CC1NC(=O)NC1=O    O=C1NC(=O)C(C[O-])N1        281.3
O=C1[N]C(CO)C(=O)N1  O=C1[N-]C(CO)C(=O)N1        340.3
O=C1[N]C(=O)C(CO)N1  O=C1[N-]C(=O)C(CO)N1        420.5